**Proton affinities of CN(C)CN(C)C=O, computed (isolated molecules, 298.15 K, machine-learned potential, ±0.5 kcal/mol)**

ion formed: atom; proton affinity (kcal/mol)
CN(C=O)C[NH+](C)C: N; 229.8